Computed proton affinities (isolated molecules, 298.15 K, machine-learned potential, ±0.02 eV)

N#CC1CN1c1ccccc1:

ion formed	atom	proton affinity (eV)
N#CC1C[NH+]1c1ccccc1	N	9.009
[NH+]#CC1CN1c1ccccc1	N	8.285

N#CCC1CN1C#N:

ion formed	atom	proton affinity (eV)
N#CCC1CN1C#[NH+]	N	8.358
N#CCC1C[NH+]1C#N	N	8.048
N#CN1CC1CC#[NH+]	N	7.978

N#CCC1CN1Cc1ccccc1:

ion formed	atom	proton affinity (eV)
N#CCC1C[NH+]1Cc1ccccc1	N	9.564
[NH+]#CCC1CN1Cc1ccccc1	N	8.759

N#CCN1CC1Br:

ion formed	atom	proton affinity (eV)
N#CC[NH+]1CC1Br	N	8.785
[NH+]#CCN1CC1Br	N	8.099

N#CCN1CC1C(N)=O:

ion formed	atom	proton affinity (eV)
N#CC[NH+]1CC1C(N)=O	N	9.229
N#CCN1CC1C(N)=[OH+]	O	9.064
[NH+]#CCN1CC1C(N)=O	N	8.373

N#CCN1CC1[SiH3]:

ion formed	atom	proton affinity (eV)
N#CC[NH+]1CC1[SiH3]	N	9.141
[NH+]#CCN1CC1[SiH3]	N	8.136

N#CN1CC1Cc1ccccc1:

ion formed	atom	proton affinity (eV)
[NH+]#CN1CC1Cc1ccccc1	N	8.738
N#C[NH+]1CC1Cc1ccccc1	N	8.702

N#Cc1ccc(C2CN2C(N)=O)cc1:

ion formed	atom	proton affinity (eV)
N#Cc1ccc(C2CN2C(N)=[OH+])cc1	O	9.011
[NH+]#Cc1ccc(C2CN2C(N)=O)cc1	N	8.540